**Electron affinities of radicals (computed, gas phase, 298.15 K, ±2 kJ/mol)**

radical,anion,electron affinity (kJ/mol)
[NH]c1cccc(S)n1,[NH-]c1cccc(S)n1,215.3
Nc1cccc([S])n1,Nc1cccc([S-])n1,239.2
O=C(O)c1cccc([S])n1,O=C(O)c1cccc([S-])n1,314.0
[O]C(=O)c1cccc(Cc2ccccc2)n1,O=C([O-])c1cccc(Cc2ccccc2)n1,349.7
[O]C(=O)c1cccc(S)n1,O=C([O-])c1cccc(S)n1,356.7
[O]C(=O)c1cccc(C(=O)O)n1,O=C([O-])c1cccc(C(=O)O)n1,400.9